Bond strengths (computed, gas phase, 298.15 K, some bonds left out, machine-learned potential, ±1.9 kJ/mol):

**O=NOC=CCO**

bond	radicals formed	bond dissociation enthalpy (kJ/mol)
N-O	[N]=O + [O]C=CCO	72
C-O	[O]N=O + [CH]=CCO	302
C-C	[CH]=CON=O + [CH2]O	420
C-O	[CH2]C=CON=O + [OH]	326
C-H	O=NOC=[C]CO + [H]	471
C-H	O=NOC=C[CH]O + [H]	336
O-H	[O]CC=CON=O + [H]	443

**O=NOC=CC[N+](=O)[O-]**

bond	radicals formed	bond dissociation enthalpy (kJ/mol)
N-O	[N]=O + [O]C=CC[N+](=O)[O-]	74
C-O	[O]N=O + [CH]=CC[N+](=O)[O-]	303
C-C	[CH]=CON=O + [CH2][N+](=O)[O-]	431
C-H	O=NOC=[C]C[N+](=O)[O-] + [H]	478
C-H	O=NOC=C[CH][N+](=O)[O-] + [H]	345
C-N	[CH2]C=CON=O + O=[N+][O-]	186